Bond strengths, computed (gas phase, 298.15 K, machine-learned potential, ±2 kJ/mol):

CSCC(C)(C)C(F)(F)F

bond: radicals formed; bond dissociation enthalpy (kJ/mol)
C-F: CSCC(C)(C)[C](F)F + fluorine atom ([F]); 532.2
C-H: [CH2]C(C)(CSC)C(F)(F)F + hydrogen atom ([H]); 432.3
C-C: CSC[C](C)C + F[C](F)F; 401.9
C-H: [CH2]SCC(C)(C)C(F)(F)F + hydrogen atom ([H]); 391.9
C-H: CS[CH]C(C)(C)C(F)(F)F + hydrogen atom ([H]); 387.0
C-C: CSC[C](C)C(F)(F)F + methyl radical ([CH3]); 364.2
C-C: [CH2]SC + C[C](C)C(F)(F)F; 333.0
C-S: C[S] + [CH2]C(C)(C)C(F)(F)F; 303.8
C-S: methyl radical ([CH3]) + CC(C)(C[S])C(F)(F)F; 303.7

CSCC(C)(C)CO

O-H: CSCC(C)(C)C[O] + hydrogen atom ([H]); 438.1
C-H: [CH2]C(C)(CO)CSC + hydrogen atom ([H]); 428.6
C-H: CSCC(C)(C)[CH]O + hydrogen atom ([H]); 403.9
C-O: [CH2]C(C)(C)CSC + hydroxyl radical ([OH]); 403.1
C-H: [CH2]SCC(C)(C)CO + hydrogen atom ([H]); 392.8
C-H: CS[CH]C(C)(C)CO + hydrogen atom ([H]); 388.0
C-C: CSC[C](C)CO + methyl radical ([CH3]); 364.2
C-C: CSC[C](C)C + [CH2]O; 350.4
C-C: [CH2]SC + C[C](C)CO; 337.3
C-S: C[S] + [CH2]C(C)(C)CO; 309.1
C-S: methyl radical ([CH3]) + CC(C)(CO)C[S]; 306.2

CSCC(C)(C)Cl

C-H: [CH2]C(C)(Cl)CSC + hydrogen atom ([H]); 426.5
C-H: [CH2]SCC(C)(C)Cl + hydrogen atom ([H]); 391.7
C-H: CS[CH]C(C)(C)Cl + hydrogen atom ([H]); 384.0
C-C: CSC[C](C)Cl + methyl radical ([CH3]); 360.2
C-Cl: CSC[C](C)C + chlorine atom ([Cl]); 348.6
C-C: [CH2]SC + C[C](C)Cl; 330.8
C-S: methyl radical ([CH3]) + CC(C)(Cl)C[S]; 304.3
C-S: C[S] + [CH2]C(C)(C)Cl; 301.9

CSCC(C)(C)F

C-F: CSC[C](C)C + fluorine atom ([F]); 479.3
C-H: [CH2]C(C)(F)CSC + hydrogen atom ([H]); 432.4
C-H: [CH2]SCC(C)(C)F + hydrogen atom ([H]); 393.0
C-H: CS[CH]C(C)(C)F + hydrogen atom ([H]); 389.9
C-C: CSC[C](C)F + methyl radical ([CH3]); 373.8
C-C: [CH2]SC + C[C](C)F; 343.3
C-S: C[S] + [CH2]C(C)(C)F; 309.3
C-S: methyl radical ([CH3]) + CC(C)(F)C[S]; 305.4

CSCC(C)(C)N(C)C

C-H: [CH2]C(C)(CSC)N(C)C + hydrogen atom ([H]); 425.6
C-H: [CH2]SCC(C)(C)N(C)C + hydrogen atom ([H]); 390.1
C-H: [CH2]N(C)C(C)(C)CSC + hydrogen atom ([H]); 384.6
C-H: CS[CH]C(C)(C)N(C)C + hydrogen atom ([H]); 381.8
C-C: CSC[C](C)N(C)C + methyl radical ([CH3]); 326.0
C-N: C[N]C(C)(C)CSC + methyl radical ([CH3]); 316.3
C-N: CSC[C](C)C + C[N]C; 303.8
C-S: methyl radical ([CH3]) + CN(C)C(C)(C)C[S]; 303.0
C-S: C[S] + [CH2]C(C)(C)N(C)C; 302.9
C-C: [CH2]SC + C[C](C)N(C)C; 301.6

CSCC(C)(C)O

O-H: CSCC(C)(C)[O] + hydrogen atom ([H]); 448.0
C-H: [CH2]C(C)(O)CSC + hydrogen atom ([H]); 428.9
C-O: CSC[C](C)C + hydroxyl radical ([OH]); 400.6
C-H: CS[CH]C(C)(C)O + hydrogen atom ([H]); 393.7
C-H: [CH2]SCC(C)(C)O + hydrogen atom ([H]); 390.7
C-C: CSC[C](C)O + methyl radical ([CH3]); 350.8
C-C: [CH2]SC + C[C](C)O; 331.1
C-S: C[S] + [CH2]C(C)(C)O; 312.7
C-S: methyl radical ([CH3]) + CC(C)(O)C[S]; 303.7

CSCC(C)(C)OC(C)=O

C-H: [CH2]C(C)(CSC)OC(C)=O + hydrogen atom ([H]); 429.0
C-H: [CH2]C(=O)OC(C)(C)CSC + hydrogen atom ([H]); 411.6
C-O: CSCC(C)(C)[O] + acetyl radical (C[C]=O); 410.2
C-H: [CH2]SCC(C)(C)OC(C)=O + hydrogen atom ([H]); 393.3
C-H: CS[CH]C(C)(C)OC(C)=O + hydrogen atom ([H]); 385.1
C-C: CSCC(C)(C)O[C]=O + methyl radical ([CH3]); 384.3
C-C: CSC[C](C)OC(C)=O + methyl radical ([CH3]); 364.7
C-O: CSC[C](C)C + CC([O])=O; 362.5
C-C: [CH2]SC + C[C](C)OC(C)=O; 336.5
C-S: C[S] + [CH2]C(C)(C)OC(C)=O; 306.3
C-S: methyl radical ([CH3]) + CC(=O)OC(C)(C)C[S]; 304.9

CSCC(C)(C)S(C)(=O)=O

C-H: [CH2]S(=O)(=O)C(C)(C)CSC + hydrogen atom ([H]); 436.2
C-H: [CH2]C(C)(CSC)S(C)(=O)=O + hydrogen atom ([H]); 423.7
C-H: [CH2]SCC(C)(C)S(C)(=O)=O + hydrogen atom ([H]); 391.7
C-H: CS[CH]C(C)(C)S(C)(=O)=O + hydrogen atom ([H]); 375.9
C-C: CSC[C](C)S(C)(=O)=O + methyl radical ([CH3]); 354.6
C-C: [CH2]SC + C[C](C)S(C)(=O)=O; 328.2
C-S: methyl radical ([CH3]) + CC(C)(C[S])S(C)(=O)=O; 304.0
C-S: C[S] + [CH2]C(C)(C)S(C)(=O)=O; 297.5
C-S: CSCC(C)(C)[S](=O)=O + methyl radical ([CH3]); 290.8
C-S: CSC[C](C)C + C[S](=O)=O; 284.6